Conformers (calculated, isolated molecules, atoms numbered as in the SMILES, hydrogens last, ±0.004 eV):

**O=C(Oc1ccc2ncccc2c1)n1cnc2cnncc21**

conformer,shape,energy above the lowest (eV)
1,O1-C2-O3-C4 0°; C2-O3-C4-C5 64°; O1-C2-N14-C15 0°,0.000
2,O1-C2-O3-C4 -1°; C2-O3-C4-C5 -65°; O1-C2-N14-C15 -179°,0.002
3,O1-C2-O3-C4 1°; C2-O3-C4-C5 137°; O1-C2-N14-C15 -178°,0.008
4,O1-C2-O3-C4 0°; C2-O3-C4-C5 107°; O1-C2-N14-C15 179°,0.011

**O=C(Oc1ccc2nncnc2c1)c1cc(OC(F)(F)F)c[nH]1**

conformer,shape,energy above the lowest (eV)
1,O1-C2-O3-C4 -3°; C2-O3-C4-C5 -58°; O1-C2-C14-C15 179°; C15-C16-O17-C18 -94°; C16-O17-C18-F19 58°,0.000
2,O1-C2-O3-C4 4°; C2-O3-C4-C5 58°; O1-C2-C14-C15 -179°; C15-C16-O17-C18 -171°; C16-O17-C18-F19 -62°,0.032
3,O1-C2-O3-C4 -2°; C2-O3-C4-C5 -61°; O1-C2-C14-C15 179°; C15-C16-O17-C18 -4°; C16-O17-C18-F19 -179°,0.033
4,O1-C2-O3-C4 -2°; C2-O3-C4-C5 134°; O1-C2-C14-C15 179°; C15-C16-O17-C18 23°; C16-O17-C18-F19 175°,0.042
5,O1-C2-O3-C4 2°; C2-O3-C4-C5 -139°; O1-C2-C14-C15 180°; C15-C16-O17-C18 171°; C16-O17-C18-F19 -59°,0.044

**O=C(Oc1ccc2scnc2c1)[C@H]1CCc2nnsc2N1**

conformer,shape,energy above the lowest (eV)
1,O1-C2-O3-C4 0°; C2-O3-C4-C5 64°; O1-C2-C13-C14 -134°,0.000
2,O1-C2-O3-C4 -5°; C2-O3-C4-C5 -83°; O1-C2-C13-C14 31°,0.015
3,O1-C2-O3-C4 -1°; C2-O3-C4-C5 -71°; O1-C2-C13-C14 -134°,0.018
4,O1-C2-O3-C4 1°; C2-O3-C4-C5 -105°; O1-C2-C13-C14 -132°,0.022
5,O1-C2-O3-C4 1°; C2-O3-C4-C5 70°; O1-C2-C13-C14 -133°,0.037

**O=C(Oc1ccc[nH]1)[C@H]1CNCC[C@@H]1OC(F)(F)F**

conformer,shape,energy above the lowest (eV)
1,O1-C2-O3-C4 0°; C2-O3-C4-C5 175°; O1-C2-C9-C10 -71°; C13-C14-O15-C16 97°; C14-O15-C16-F17 -57°; C2 on C9 equatorial; O15 on C14 equatorial; hydrogen bond N8-H···O1 2.04 Å,0.000
2,O1-C2-O3-C4 -2°; C2-O3-C4-C5 -175°; O1-C2-C9-C10 3°; C13-C14-O15-C16 118°; C14-O15-C16-F17 -59°; C2 on C9 axial; O15 on C14 axial; hydrogen bond N8-H···O1 2.05 Å,0.025
3,O1-C2-O3-C4 2°; C2-O3-C4-C5 172°; O1-C2-C9-C10 -142°; C13-C14-O15-C16 110°; C14-O15-C16-F17 -58°; C2 on C9 axial; O15 on C14 axial; hydrogen bond N8-H···O1 2.05 Å,0.047
4,O1-C2-O3-C4 0°; C2-O3-C4-C5 -2°; O1-C2-C9-C10 -68°; C13-C14-O15-C16 98°; C14-O15-C16-F17 -57°; C2 on C9 equatorial; O15 on C14 equatorial,0.066
5,O1-C2-O3-C4 1°; C2-O3-C4-C5 0°; O1-C2-C9-C10 -76°; C13-C14-O15-C16 72°; C14-O15-C16-F17 44°; C2 on C9 equatorial; O15 on C14 equatorial,0.097

**O=C(Oc1ccc[nH]1)c1ccccc1**

conformer,shape,energy above the lowest (eV)
1,O1-C2-O3-C4 0°; C2-O3-C4-C5 -179°; O1-C2-C9-C10 0°; hydrogen bond N8-H···O1 2.02 Å,0.000
2,O1-C2-O3-C4 -1°; C2-O3-C4-C5 -1°; O1-C2-C9-C10 1°,0.090

**O=C(Oc1cccc(C(F)(F)Cl)n1)c1ccccc1**

conformer,shape,energy above the lowest (eV)
1,O1-C2-O3-C4 0°; C2-O3-C4-C5 53°; C7-C8-C9-F10 -7°; O1-C2-C14-C15 -2°,0.000
2,O1-C2-O3-C4 -7°; C2-O3-C4-C5 103°; C7-C8-C9-F10 9°; O1-C2-C14-C15 179°,0.013
3,O1-C2-O3-C4 -7°; C2-O3-C4-C5 105°; C7-C8-C9-F10 -130°; O1-C2-C14-C15 178°,0.016
4,O1-C2-O3-C4 124°; C2-O3-C4-C5 166°; C7-C8-C9-F10 6°; O1-C2-C14-C15 -21°,0.140